**Conformers, computed (gas phase, atoms numbered as in the SMILES, hydrogens last, from a machine-learned potential, ±0.4 kJ/mol)**

**CSCc1ccc(C(F)(F)F)cc1**

| conformer | shape | ΔE (kJ/mol) |
| --- | --- | --- |
| 1 | C1-S2-C3-C4 61°; S2-C3-C4-C5 68°; C6-C7-C8-F9 30° | 0.0 |
| 2 | C1-S2-C3-C4 -61°; S2-C3-C4-C5 110°; C6-C7-C8-F9 -153° | 0.0 |
| 3 | C1-S2-C3-C4 180°; S2-C3-C4-C5 89°; C6-C7-C8-F9 152° | 4.7 |

**CSCc1ccco1**

| conformer | shape | ΔE (kJ/mol) |
| --- | --- | --- |
| 1 | C1-S2-C3-C4 -65°; S2-C3-C4-C5 102° | 0.0 |
| 2 | C1-S2-C3-C4 58°; S2-C3-C4-C5 78° | 2.1 |
| 3 | C1-S2-C3-C4 175°; S2-C3-C4-C5 98° | 6.1 |

16
CSCc1ccco1 conformer 1, 0.0 kJ/mol
C -2.4130 0.3956 0.4298
S -1.4068 1.8841 0.5129
C -0.1353 1.4339 -0.7046
C 0.6894 0.2733 -0.3063
C 0.6847 -1.0337 -0.6768
C 1.6962 -1.6798 0.1060
C 2.2318 -0.7137 0.8890
O 1.6319 0.4835 0.6530
H -2.8316 0.2662 -0.5669
H -3.2243 0.5232 1.1421
H -1.8291 -0.4799 0.7053
H -0.6153 1.2260 -1.6599
H 0.4829 2.3232 -0.8174
H 0.0444 -1.4768 -1.4192
H 1.9824 -2.7159 0.0860
H 3.0118 -0.7094 1.6270

16
CSCc1ccco1 conformer 2, 2.1 kJ/mol
C -2.1217 -0.8771 -0.7900
S -2.1432 -0.5889 0.9856
C -0.3838 -0.8553 1.3502
C 0.5305 0.0333 0.5955
C 0.9035 1.3318 0.7299
C 1.7814 1.6167 -0.3641
C 1.8738 0.4701 -1.0791
O 1.1168 -0.5082 -0.5124
H -1.4811 -0.1553 -1.2914
H -3.1437 -0.7496 -1.1382
H -1.7895 -1.8881 -1.0163
H -0.2900 -0.6756 2.4194
H -0.1251 -1.8947 1.1533
H 0.5827 2.0027 1.5068
H 2.2778 2.5449 -0.5828
H 2.4114 0.1933 -1.9663

16
CSCc1ccco1 conformer 3, 6.1 kJ/mol
C -3.2613 -0.1090 -0.3145
S -1.7851 0.0065 0.7083
C -0.5476 -0.1798 -0.6100
C 0.8176 -0.0033 -0.0695
C 1.7744 -0.8770 0.3358
C 2.8737 -0.0854 0.7991
C 2.4957 1.2051 0.6397
O 1.2450 1.2775 0.1121
H -3.2943 0.7029 -1.0382
H -4.1179 -0.0270 0.3496
H -3.3048 -1.0666 -0.8298
H -0.6372 -1.1737 -1.0458
H -0.7457 0.5649 -1.3812
H 1.6994 -1.9495 0.3123
H 3.8124 -0.4304 1.1931
H 2.9757 2.1446 0.8391

**CSCc1cccs1**

| conformer | shape | ΔE (kJ/mol) |
| --- | --- | --- |
| 1 | C1-S2-C3-C4 -58°; S2-C3-C4-C5 126° | 0.0 |
| 2 | C1-S2-C3-C4 179°; S2-C3-C4-C5 77° | 7.5 |

16
CSCc1cccs1 conformer 1, 0.0 kJ/mol
C 0.2934 0.0847 -2.4718
S 0.4576 -1.6182 -1.9180
C -0.5687 -1.5323 -0.4278
C -0.1149 -0.5174 0.5673
C -0.8529 0.4925 1.1203
C -0.1140 1.2789 2.0480
C 1.1750 0.8504 2.1736
S 1.4987 -0.4974 1.1660
H -0.7397 0.3106 -2.7295
H 0.6434 0.7718 -1.7039
H 0.9141 0.1907 -3.3579
H -1.6009 -1.3173 -0.7056
H -0.5379 -2.5391 -0.0113
H -1.8903 0.6605 0.8706
H -0.5176 2.1215 2.5871
H 1.9546 1.2602 2.7928

16
CSCc1cccs1 conformer 2, 7.5 kJ/mol
C 1.0302 -2.5665 -1.8575
S -0.1036 -1.2189 -1.4857
C 0.7530 -0.5452 -0.0332
C 0.0147 0.6464 0.4763
C -1.1392 0.6675 1.2115
C -1.5991 1.9840 1.4816
C -0.7850 2.9402 0.9438
S 0.5334 2.2421 0.1081
H 0.6233 -3.0993 -2.7134
H 1.1049 -3.2546 -1.0174
H 2.0170 -2.1863 -2.1143
H 1.7721 -0.2824 -0.3164
H 0.7973 -1.3159 0.7363
H -1.6417 -0.2317 1.5357
H -2.4892 2.2103 2.0474
H -0.8882 4.0103 0.9973

**CSCc1ccncc1**

| conformer | shape | ΔE (kJ/mol) |
| --- | --- | --- |
| 1 | C1-S2-C3-C4 61°; S2-C3-C4-C5 67° | 0.0 |
| 2 | C1-S2-C3-C4 180°; S2-C3-C4-C5 89° | 5.1 |

18
CSCc1ccncc1 conformer 1, 0.0 kJ/mol
C 0.7184 2.4532 -0.4701
S 1.2486 1.3368 -1.7775
C 1.5024 -0.1614 -0.7919
C 0.2529 -0.6424 -0.1172
C -0.8229 -1.1388 -0.8504
C -1.9608 -1.5597 -0.1792
N -2.1031 -1.5151 1.1509
C -1.0723 -1.0335 1.8448
C 0.1124 -0.5899 1.2642
H 1.4951 2.5571 0.2855
H -0.2040 2.1055 -0.0101
H 0.5439 3.4205 -0.9343
H 2.2875 0.0211 -0.0581
H 1.8674 -0.9037 -1.5010
H -0.7777 -1.1852 -1.9299
H -2.8039 -1.9532 -0.7319
H -1.1969 -0.9982 2.9195
H 0.9129 -0.2131 1.8868

18
CSCc1ccncc1 conformer 2, 5.1 kJ/mol
C 3.2409 0.9919 0.7771
S 1.9474 -0.2521 0.6387
C 0.6208 0.8205 0.0223
C -0.6121 -0.0039 -0.1840
C -1.5371 -0.1876 0.8385
C -2.6544 -0.9794 0.6055
N -2.9025 -1.5914 -0.5550
C -2.0054 -1.4165 -1.5285
C -0.8587 -0.6440 -1.3940
H 2.9540 1.7719 1.4796
H 4.1307 0.4903 1.1492
H 3.4612 1.4309 -0.1938
H 0.4382 1.6082 0.7531
H 0.9422 1.2745 -0.9150
H -1.3917 0.2782 1.8036
H -3.3877 -1.1290 1.3872
H -2.2163 -1.9189 -2.4634
H -0.1696 -0.5435 -2.2212

**C[Si](C)(C)CSCB(O)O**

| conformer | shape | ΔE (kJ/mol) |
| --- | --- | --- |
| 1 | C1-Si2-C5-S6 -179°; Si2-C5-S6-C7 -179°; C5-S6-C7-B8 -160°; S6-C7-B8-O9 29°; C7-B8-O9-H24 -3° | 0.0 |
| 2 | C1-Si2-C5-S6 55°; Si2-C5-S6-C7 -87°; C5-S6-C7-B8 -157°; S6-C7-B8-O9 26°; C7-B8-O9-H24 -3° | 4.1 |

**C[Si](C)(C)CSCCC#N**

| conformer | shape | ΔE (kJ/mol) |
| --- | --- | --- |
| 1 | C1-Si2-C5-S6 -61°; Si2-C5-S6-C7 -174°; C5-S6-C7-C8 -73°; S6-C7-C8-C9 178° | 0.0 |
| 2 | C1-Si2-C5-S6 60°; Si2-C5-S6-C7 177°; C5-S6-C7-C8 -90°; S6-C7-C8-C9 64° | 0.3 |
| 3 | C1-Si2-C5-S6 -59°; Si2-C5-S6-C7 -175°; C5-S6-C7-C8 -69°; S6-C7-C8-C9 -63° | 3.0 |
| 4 | C1-Si2-C5-S6 63°; Si2-C5-S6-C7 92°; C5-S6-C7-C8 78°; S6-C7-C8-C9 -178° | 5.3 |